**Interaction energies (computed, isolated molecules, molecules kept rigid in the shapes that they have in contact, zero with the same shapes far apart, from a machine-learned potential, ±0.004 eV)**

C=CCC#N and CC#N, C···C:

distance (Å): interaction energy (eV)
- 2.91: -0.168
- 3.11: -0.276
- 3.31: -0.300
- 3.51: -0.286
- 3.71: -0.257
- 4.01: -0.209
- 4.31: -0.167
- 4.81: -0.116
- 5.31: -0.082
- 6.31: -0.045
- 7.31: -0.028
- 9.31: -0.013

NC(=S)CBr and NC=O, S···H:

- 2.00: -0.254
- 2.20: -0.579
- 2.40: -0.649
- 2.60: -0.611
- 2.80: -0.534
- 3.10: -0.412
- 3.40: -0.310
- 3.90: -0.194
- 4.40: -0.127
- 5.40: -0.061
- 6.40: -0.033
- 8.40: -0.014

C#CN(C)C and CC, N···C:

- 3.07: -0.041
- 3.27: -0.082
- 3.47: -0.092
- 3.67: -0.086
- 3.87: -0.075
- 4.17: -0.057
- 4.47: -0.042
- 4.97: -0.024
- 5.47: -0.014
- 6.47: -0.006
- 7.47: -0.003
- 9.47: -0.001

CN(C)C=N and c1cnc[nH]1, N···H:

- 1.51: -0.233
- 1.71: -0.441
- 1.91: -0.489
- 2.11: -0.464
- 2.31: -0.411
- 2.61: -0.324
- 2.91: -0.249
- 3.41: -0.160
- 3.91: -0.105
- 4.91: -0.052
- 5.91: -0.029
- 7.91: -0.013

CC1OCCO1 and Fc1ccccc1, O···C:

- 2.92: -0.061
- 3.12: -0.144
- 3.32: -0.162
- 3.52: -0.153
- 3.72: -0.133
- 4.02: -0.101
- 4.32: -0.075
- 4.82: -0.045
- 5.32: -0.028
- 6.32: -0.012
- 7.32: -0.006
- 9.32: -0.002

ClC(Cl)Cl and CP, Cl···P:

- 3.37: -0.115
- 3.57: -0.170
- 3.77: -0.184
- 3.97: -0.176
- 4.17: -0.158
- 4.47: -0.125
- 4.77: -0.096
- 5.27: -0.059
- 5.77: -0.037
- 6.77: -0.016
- 7.77: -0.007
- 9.77: -0.002